**Heats of reaction (computed, isolated molecules, 298.15 K, ±0.03 eV)**

reaction: type; reaction enthalpy (eV); Gibbs energy of reaction (eV)
- COCC(O)C(O)C(F)(F)F + ClCl (chlorine) ⇌ COCC(O)(Cl)C(O)C(F)(F)F + Cl (hydrogen chloride): chlorination of a saturated carbon; -1.272; -1.244
- COCC(O)C(O)C(F)(F)F + ClCl (chlorine) ⇌ OC(COCCl)C(O)C(F)(F)F + Cl (hydrogen chloride): chlorination of a saturated carbon; -1.301; -1.273
- CC(=O)Oc1cc2cccc(C(F)(F)F)c2[nH]1 + ClCl (chlorine) ⇌ CC(=O)Oc1[nH]c2c(C(F)(F)F)cccc2c1Cl + Cl (hydrogen chloride): chlorination of the aromatic ring; -1.133; -1.117
- CC(=O)Oc1cc2cccc(C(F)(F)F)c2[nH]1 + O[N+](=O)[O-] (nitric acid) ⇌ CC(=O)Oc1cc2cc([N+](=O)[O-])cc(C(F)(F)F)c2[nH]1 + O (water): nitration of the aromatic ring with nitric acid; -1.356; -1.289
- CC(=O)CCCC[N+](=O)[O-] + C#N (hydrogen cyanide) ⇌ CC(O)(C#N)CCCC[N+](=O)[O-]: addition of hydrogen cyanide to the carbonyl group; -0.395; 0.132
- CC(=O)CCCC[N+](=O)[O-] + NO (hydroxylamine) ⇌ CC(CCCC[N+](=O)[O-])=NO + O (water): oxime formation; -0.420; -0.300
- C#Cc1ccc(CC)cn1 + [H][H] (hydrogen) ⇌ C=Cc1ccc(CC)cn1: hydrogenation of the C#C bond to C=C; -1.903; -1.514
- C#Cc1ccc(CC)cn1 + ClCl (chlorine) ⇌ C#Cc1ccc(CCCl)cn1 + Cl (hydrogen chloride): chlorination of a saturated carbon; -1.224; -1.202
- COP(=O)(OC)OC1CC(SC)CO1 + ClCl (chlorine) ⇌ COP(=O)(OC)OC1CC(Cl)(SC)CO1 + Cl (hydrogen chloride): chlorination of a saturated carbon; -1.252; -1.192
- COP(=O)(OC)OC1CC(SC)CO1 + O (water) ⇌ COP(=O)(O)OC + CSC1COC(O)C1: hydrolysis of the phosphate; 0.040; -0.063
- COc1cccc(C(=O)CS)c1 + O (water) ⇌ COc1cccc(C(O)(O)CS)c1: hydration of the carbonyl group; -0.285; 0.238
- COc1cccc(C(=O)CS)c1 + ClCl (chlorine) ⇌ COc1cc(Cl)cc(C(=O)CS)c1 + Cl (hydrogen chloride): chlorination of the aromatic ring; -1.251; -1.240